## Bonds broken and formed, computed (isolated molecules, 298.15 K, bond dissociation enthalpies in kcal/mol, from a machine-learned potential, ±0.5 kcal/mol)

C#CCC(=O)NCCCO + hydrogen chloride, Cl → C#CCC(=O)NCCCl + methanol, CO; broken C-C in C#CCC(=O)NCCCO 91.7, Cl-H in hydrogen chloride, Cl 103.0; formed C-Cl in C#CCC(=O)NCCCl 86.1, C-H in methanol, CO 96.0; ΔH 194.7 - 182.1 = 12.6 kcal/mol

C#CCC(=O)NCCl + hydrogen chloride, Cl → chloromethylacetylene, C#CCCl + O=CNCCl; broken C-C in C#CCC(=O)NCCl 78.3, Cl-H in hydrogen chloride, Cl 103.0; formed C-Cl in chloromethylacetylene, C#CCCl 69.6, C-H in O=CNCCl 94.2; ΔH 181.3 - 163.8 = 17.5 kcal/mol